Heats of reaction (calculated, isolated molecules, 298.15 K, ±0.5 kcal/mol)

reaction: type | ΔH (kcal/mol) | Gibbs energy of reaction (kcal/mol)
NC(O)CCl ⇌ NC(=O)CCl + hydrogen ([H][H]): loss of hydrogen from the alcohol | 3.6 | -5.8
NC(O)CCl + methane (C) ⇌ CC(N)O + chloromethane (CCl): exchange of groups with methane | 5.2 | 3.7
NC(O)CCl + chlorine (ClCl) ⇌ NC(O)(Cl)CCl + hydrogen chloride (Cl): chlorination of a saturated carbon | -32.6 | -32.0
NC(O)CCl + chlorine (ClCl) ⇌ NC(O)C(Cl)Cl + hydrogen chloride (Cl): chlorination of a saturated carbon | -25.9 | -25.4
NC(O)CCl + water (O) ⇌ NC(O)CO + hydrogen chloride (Cl): exchange of chlorine for hydroxyl | 5.8 | 6.5
NC(O)CCl ⇌ C=C(N)O + hydrogen chloride (Cl): loss of hydrogen chloride | 9.9 | -0.9
NC(O)CCl ⇌ NC=CCl + water (O): loss of water | 11.5 | 0.1
NC(O)CCl + methane (C) ⇌ chloroethane (CCCl) + NCO: exchange of groups with methane | 7.8 | 5.3
NOC(=O)CC(=O)O + methane (C) ⇌ propionic acid (CCC(=O)O) + NOC=O: exchange of groups with methane | 5.9 | 3.9
NOC(=O)CC(=O)O + chlorine (ClCl) ⇌ NOC(=O)C(Cl)C(=O)O + hydrogen chloride (Cl): chlorination of a saturated carbon | -20.2 | -19.4
NOC(=O)CC(=O)O + methane (C) ⇌ acetic acid (CC(=O)O) + CC(=O)ON: exchange of groups with methane | -1.5 | -4.4
NOC(=O)CC(=O)O + methylamine (CN) ⇌ CNC(=O)CC(=O)ON + water (O): condensation of the acid with methylamine | -7.0 | -6.5
NOC(=O)CC(=O)O ⇌ CC(=O)ON + carbon dioxide (O=C=O): loss of carbon dioxide | -10.6 | -21.4
NOC(=O)CC(=O)O + methanol (CO) ⇌ COC(=O)CC(=O)ON + water (O): esterification with methanol | -5.3 | -4.0
N#CC1CCN(Cl)C1 + chlorine (ClCl) ⇌ N#CC1CC(Cl)N(Cl)C1 + hydrogen chloride (Cl): chlorination of a saturated carbon | -31.3 | -30.7
N#CC1CCN(Cl)C1 + chlorine (ClCl) ⇌ N#CC1CN(Cl)CC1Cl + hydrogen chloride (Cl): chlorination of a saturated carbon | -26.5 | -25.8
N#CC1CCN(Cl)C1 + water (O) ⇌ NC(=O)C1CCN(Cl)C1: addition of water to the C≡N bond | -19.4 | -8.0
N#CC1CCN(Cl)C1 + methane (C) ⇌ hydrogen cyanide (C#N) + CC1CCN(Cl)C1: exchange of groups with methane | 8.3 | 7.8
CC(C)C(N)CCl + chlorine (ClCl) ⇌ CC(C)C(N)C(Cl)Cl + hydrogen chloride (Cl): chlorination of a saturated carbon | -28.3 | -27.5
CC(C)C(N)CCl + methane (C) ⇌ CC(C)C(C)N + chloromethane (CCl): exchange of groups with methane | 5.1 | 3.7
CC(C)C(N)CCl + chlorine (ClCl) ⇌ CC(CCl)C(N)CCl + hydrogen chloride (Cl): chlorination of a saturated carbon | -28.9 | -28.3
CC(C)C(N)CCl + methane (C) ⇌ ethane (CC) + CCC(N)CCl: exchange of groups with methane | 3.2 | 2.0
CC(C)C(N)CCl + water (O) ⇌ CC(C)C(N)CO + hydrogen chloride (Cl): exchange of chlorine for hydroxyl | 4.8 | 5.4
CC(C)C(N)CCl ⇌ C=C(N)C(C)C + hydrogen chloride (Cl): loss of hydrogen chloride | 9.2 | -1.8
CN(C)CC(O)CN + chlorine (ClCl) ⇌ CN(C)CC(O)(Cl)CN + hydrogen chloride (Cl): chlorination of a saturated carbon | -35.9 | -34.9
CN(C)CC(O)CN ⇌ CN(C)C=CCN + water (O): loss of water | 9.4 | -2.5
CN(C)CC(O)CN + methane (C) ⇌ CC(O)CN(C)C + methylamine (CN): exchange of groups with methane | 5.3 | 3.1
CN(C)CC(O)CN + methane (C) ⇌ CC(O)CN + trimethylamine (CN(C)C): exchange of groups with methane | 4.2 | 2.7
CN(C)CC(O)CN + chlorine (ClCl) ⇌ CN(C)CC(O)C(N)Cl + hydrogen chloride (Cl): chlorination of a saturated carbon | -34.7 | -33.9
CN(C)CC(O)CN ⇌ CN(C)CC=CN + water (O): loss of water | 6.5 | -4.7
CN(C)CC(O)CN ⇌ CN(C)CC(=O)CN + hydrogen ([H][H]): loss of hydrogen from the alcohol | 17.5 | 7.7
phenol (Oc1ccccc1) + nitric acid (O[N+](=O)[O-]) ⇌ O=[N+]([O-])c1ccccc1O + water (O): nitration of the aromatic ring with nitric acid | -33.8 | -31.9
phenol (Oc1ccccc1) + chlorine (ClCl) ⇌ Oc1cccc(Cl)c1 + hydrogen chloride (Cl): chlorination of the aromatic ring | -29.3 | -28.8
phenol (Oc1ccccc1) + nitric acid (O[N+](=O)[O-]) ⇌ O=[N+]([O-])c1ccc(O)cc1 + water (O): nitration of the aromatic ring with nitric acid | -31.3 | -30.0
phenol (Oc1ccccc1) + chlorine (ClCl) ⇌ Oc1ccc(Cl)cc1 + hydrogen chloride (Cl): chlorination of the aromatic ring | -28.8 | -28.4
C=CC=C(C)OC + hydrogen bromide (Br) ⇌ COC(C)=CC(C)Br: addition of hydrogen bromide to the C=C bond | -15.6 | -5.2
C=CC=C(C)OC + chlorine (ClCl) ⇌ C=CC=C(CCl)OC + hydrogen chloride (Cl): chlorination of a saturated carbon | -25.8 | -25.1
C=CC=C(C)OC + bromine (BrBr) ⇌ COC(C)=CC(Br)CBr: addition of bromine to the C=C bond | -26.2 | -15.2
C=CC=C(C)OC + methane (C) ⇌ C=CC=COC + ethane (CC): exchange of groups with methane | 6.8 | 6.3
C=CC=C(C)OC + methane (C) ⇌ ethylene (C=C) + CC=C(C)OC: exchange of groups with methane | 9.9 | 8.7
C=CC=C(C)OC + bromine (BrBr) ⇌ C=CC(Br)C(C)(Br)OC: addition of bromine to the C=C bond | -22.9 | -10.8
C=CC=C(C)OC + ethylene (C=C) ⇌ COC1(C)C=CCCC1: Diels-Alder reaction with ethylene | -35.5 | -21.1
C=CC=C(C)OC + hydrogen ([H][H]) ⇌ CCC=C(C)OC: hydrogenation of the C=C bond | -25.1 | -16.8
OCCC1C=C1 + hydrogen ([H][H]) ⇌ (2-hydroxyethyl)cyclopropane (OCCC1CC1): hydrogenation of the C=C bond | -54.7 | -45.4
OCCC1C=C1 ⇌ O=CCC1C=C1 + hydrogen ([H][H]): loss of hydrogen from the alcohol | 16.9 | 8.0
OCCC1C=C1 + chlorine (ClCl) ⇌ OCC(Cl)C1C=C1 + hydrogen chloride (Cl): chlorination of a saturated carbon | -33.2 | -32.7
OCCC1C=C1 + chlorine (ClCl) ⇌ OC(Cl)CC1C=C1 + hydrogen chloride (Cl): chlorination of a saturated carbon | -34.7 | -34.2
OCCC1C=C1 + bromine (BrBr) ⇌ OCCC1C(Br)C1Br: addition of bromine to the C=C bond | -49.8 | -38.4
OCCC1C=C1 + methane (C) ⇌ CCC1C=C1 + methanol (CO): exchange of groups with methane | 6.0 | 3.8
OCCC1C=C1 + water (O) ⇌ OCCC1CC1O: addition of water to the C=C bond | -34.9 | -22.9
OCCC1C=C1 + methane (C) ⇌ CC1C=C1 + ethanol (CCO): exchange of groups with methane | 3.0 | 0.9
COC(=O)CSCF + chlorine (ClCl) ⇌ O=C(CSCF)OCCl + hydrogen chloride (Cl): chlorination of a saturated carbon | -27.4 | -26.5
COC(=O)CSCF + methane (C) ⇌ methyl acetate (COC(C)=O) + CSCF: exchange of groups with methane | 1.3 | -1.7
COC(=O)CSCF + hydrogen peroxide (OO) ⇌ COC(=O)CS(=O)CF + water (O): oxidation of the sulfur atom with hydrogen peroxide | -46.0 | -44.5
COC(=O)CSCF + chlorine (ClCl) ⇌ COC(=O)C(Cl)SCF + hydrogen chloride (Cl): chlorination of a saturated carbon | -24.0 | -23.1
COC(=O)CSCF + water (O) ⇌ methanol (CO) + O=C(O)CSCF: hydrolysis of the C(=O)-O bond | 5.4 | 4.1
COC(=O)CSCF + methane (C) ⇌ CCSCF + methyl formate (COC=O): exchange of groups with methane | 7.9 | 5.7
O=Cn1cnnn1 + hydrogen ([H][H]) ⇌ OCn1cnnn1: hydrogenation of the C=O bond | -15.5 | -7.3
O=Cn1cnnn1 + hydrogen peroxide (OO) ⇌ O=C(O)n1cnnn1 + water (O): oxidation of the C(=O)-H group with hydrogen peroxide | -82.5 | -80.9
O=Cn1cnnn1 + hydroxylamine (NO) ⇌ ON=Cn1cnnn1 + water (O): oxime formation | -7.5 | -6.0
O=Cn1cnnn1 + methanol (CO) ⇌ COC(O)n1cnnn1: addition of methanol to the carbonyl group | -8.6 | 3.5
O=Cn1cnnn1 + hydrogen cyanide (C#N) ⇌ N#CC(O)n1cnnn1: addition of hydrogen cyanide to the carbonyl group | -3.3 | 7.3
O=Cn1cnnn1 + nitric acid (O[N+](=O)[O-]) ⇌ O=Cn1nnnc1[N+](=O)[O-] + water (O): nitration of the aromatic ring with nitric acid | -10.9 | -10.0
O=Cn1cnnn1 + chlorine (ClCl) ⇌ O=Cn1nnnc1Cl + hydrogen chloride (Cl): chlorination of the aromatic ring | -21.9 | -21.5
CS(=O)(=O)CNCN + chlorine (ClCl) ⇌ CS(=O)(=O)C(Cl)NCN + hydrogen chloride (Cl): chlorination of a saturated carbon | -28.2 | -28.5
CS(=O)(=O)CNCN + chlorine (ClCl) ⇌ CS(=O)(=O)CNC(N)Cl + hydrogen chloride (Cl): chlorination of a saturated carbon | -34.8 | -34.8
O=CC#[N+][O-] + hydrogen cyanide (C#N) ⇌ N#CC(O)C#[N+][O-]: addition of hydrogen cyanide to the carbonyl group | -8.1 | 2.6
O=CC#[N+][O-] + methylamine (CN) ⇌ CN=CC#[N+][O-] + water (O): imine formation with methylamine | -8.2 | -6.8
O=CC#[N+][O-] + hydroxylamine (NO) ⇌ [O-][N+]#CC=NO + water (O): oxime formation | -16.2 | -14.7
O=CC#[N+][O-] + methane (C) ⇌ formaldehyde (C=O) + CC#[N+][O-]: exchange of groups with methane | 3.6 | 3.0
O=CC#[N+][O-] + methanol (CO) ⇌ COC(O)C#[N+][O-]: addition of methanol to the carbonyl group | -10.8 | 1.5
O=CC#[N+][O-] + hydrogen peroxide (OO) ⇌ O=C(O)C#[N+][O-] + water (O): oxidation of the C(=O)-H group with hydrogen peroxide | -85.1 | -83.8
O=CC#[N+][O-] + water (O) ⇌ [O-][N+]#CC(O)O: hydration of the carbonyl group | -5.7 | 5.4
O=CC#[N+][O-] + hydrogen ([H][H]) ⇌ [O-][N+]#CCO: hydrogenation of the C=O bond | -19.3 | -11.2